# Proton affinities of CC(C)CC(C)(C)N(C)C, computed (isolated molecules, 298.15 K, ±0.5 kcal/mol)

ion formed	atom	proton affinity (kcal/mol)
CC(C)CC(C)(C)[NH+](C)C	N	236.4